Proton affinities of COC(O)C(=O)CC(N)=O, calculated (isolated molecules, 298.15 K, machine-learned potential, ±0.5 kcal/mol):

| ion formed | atom | proton affinity (kcal/mol) |
| --- | --- | --- |
| COC(O)C(=O)CC(N)=[OH+] | O | 214.4 |